Calculated electron affinities of radicals (gas phase, 298.15 K, from a machine-learned potential, ±1.9 kJ/mol):

radical: anion | electron affinity (kJ/mol)
OCCC1[N]C1CO: OCCC1[N-]C1CO | 198.1
[O]CCC1Cc2ccncc2CO1: [O-]CCC1Cc2ccncc2CO1 | 216.4
[O]CCC1NC1CO: [O-]CCC1NC1CO | 262.6
[O]CC1NC1CCO: [O-]CC1NC1CCO | 265.6